Calculated bonds broken and formed (isolated molecules, 298.15 K, bond dissociation enthalpies in kcal/mol, ±0.6 kcal/mol)

O=C(O)CC(=O)OOC(F)(F)F + Cl (hydrogen chloride) → O=C(O)C(Cl)C(=O)OOC(F)(F)F + [H][H] (hydrogen): ΔH 24.2 kcal/mol
  broken: C-H in O=C(O)CC(=O)OOC(F)(F)F 94.9, Cl-H in Cl (hydrogen chloride) 103.0
  formed: C-Cl in O=C(O)C(Cl)C(=O)OOC(F)(F)F 69.6, H-H in [H][H] (hydrogen) 104.1

O=C(O)CC(=O)OOc1ccccc1 + ClCl (chlorine) → Cl (hydrogen chloride) + O=C(O)CC(=O)OOc1ccc(Cl)cc1: ΔH -28.9 kcal/mol
  broken: H-C in O=C(O)CC(=O)OOc1ccccc1 113.7, Cl-Cl in ClCl (chlorine) 57.8
  formed: H-Cl in Cl (hydrogen chloride) 103.0, C-Cl in O=C(O)CC(=O)OOc1ccc(Cl)cc1 97.4